**Reaction thermochemistry, calculated (gas phase, 298.15 K, ±2 kJ/mol)**

reaction,type,heat of reaction (kJ/mol),ΔG (kJ/mol),log10 K
NCC(N)CC1CCC1 + [H][H] → CCC(C)CC(N)CN,opening of the four-membered ring with hydrogen,-145.6,-114.7,20.1
NCC(N)CC1CCC1 + C → CC(N)CC1CCC1 + CN,exchange of groups with methane,19.6,10.7,-1.9
NCC(N)CC1CCC1 + [H][H] → CCCCCC(N)CN,opening of the four-membered ring with hydrogen,-141.5,-112.2,19.7
NCC(N)CC1CCC1 + ClCl → NCC(N)CC1(Cl)CCC1 + Cl,chlorination of a saturated carbon,-144.8,-140.1,24.5
NCC(N)CO + C → CCN + NCCO,exchange of groups with methane,29.5,18.3,-3.2
NCC(N)CO + C → CCO + NCCN,exchange of groups with methane,34.7,22.6,-4.0
NCC(N)CO + ClCl → NCC(N)(Cl)CO + Cl,chlorination of a saturated carbon,-159.3,-156.7,27.5
NCC(N)CO → C=C(N)CN + O,loss of water,17.4,-31.1,5.4
NCC(N)COC(F)(F)F + C → CCN + NCCOC(F)(F)F,exchange of groups with methane,26.4,16.4,-2.9
NCC(N)COC(F)(F)F + ClCl → NC(Cl)C(N)COC(F)(F)F + Cl,chlorination of a saturated carbon,-147.2,-143.2,25.1
NCC(N)COC(F)(F)F + ClCl → NCC(N)(Cl)COC(F)(F)F + Cl,chlorination of a saturated carbon,-150.5,-145.2,25.4
NCC(N)COC(F)(F)F + C → CC(N)CN + COC(F)(F)F,exchange of groups with methane,21.5,11.6,-2.0
NCC(N)C[N+](=O)[O-] + 3 [H][H] → NCC(N)CN + 2 O,reduction of the nitro group with hydrogen,-425.9,-411.3,72.1
NCC(N)C[N+](=O)[O-] + ClCl → NCC(N)C(Cl)[N+](=O)[O-] + Cl,chlorination of a saturated carbon,-104.0,-103.7,18.2
NCC(N)C[N+](=O)[O-] + C → CCN + NCC[N+](=O)[O-],exchange of groups with methane,31.2,19.4,-3.4
NCC(N)C[N+](=O)[O-] + ClCl → NCC(N)(Cl)C[N+](=O)[O-] + Cl,chlorination of a saturated carbon,-144.0,-140.0,24.5
NCC(N)O + ClCl → NC(O)C(N)Cl + Cl,chlorination of a saturated carbon,-147.2,-143.7,25.2
NCC(N)O + C → CCN + NCO,exchange of groups with methane,40.9,30.4,-5.3
NCC(N)O + ClCl → NCC(N)(O)Cl + Cl,chlorination of a saturated carbon,-156.7,-153.2,26.8
NCC(N)O + C → CC(N)O + CN,exchange of groups with methane,29.4,19.7,-3.5
NCC(N)[N+](=O)[O-] + C → CCN + NC[N+](=O)[O-],exchange of groups with methane,41.2,30.7,-5.4
NCC(N)[N+](=O)[O-] + C → CC(N)[N+](=O)[O-] + CN,exchange of groups with methane,23.0,14.1,-2.5
NCC(N)[N+](=O)[O-] + ClCl → NC(Cl)C(N)[N+](=O)[O-] + Cl,chlorination of a saturated carbon,-135.6,-131.1,23.0
NCC(N)[N+](=O)[O-] + ClCl → NCC(N)(Cl)[N+](=O)[O-] + Cl,chlorination of a saturated carbon,-117.3,-112.8,19.8
NCCBr + N → NCCN + Br,exchange of bromine for amino,23.5,26.1,-4.6
NCCBr + ClCl → NC(Cl)CBr + Cl,chlorination of a saturated carbon,-141.4,-138.4,24.2
NCCBr → C=CN + Br,loss of hydrogen bromide,51.4,7.7,-1.3
NCCBr + C → CBr + CCN,exchange of groups with methane,21.1,15.4,-2.7
NCCC(F)(F)F + ClCl → NC(Cl)CC(F)(F)F + Cl,chlorination of a saturated carbon,-138.8,-136.3,23.9
NCCC(F)(F)F + ClCl → NCC(Cl)C(F)(F)F + Cl,chlorination of a saturated carbon,-108.9,-106.1,18.6
NCCC(F)(F)F + C → CC(F)(F)F + CCN,exchange of groups with methane,6.6,0.5,-0.1
NCCC(F)(F)F + C → CCC(F)(F)F + CN,exchange of groups with methane,15.2,6.6,-1.2